## Enthalpies of isomers (calculated, gas phase, 298.15 K)

### C8H13F3O4S (±1.1 kJ/mol)

isomer	relative enthalpy (kJ/mol)
C[C@@H]1CO[C@H](S(C)(=O)=O)C[C@H]1OC(F)(F)F	0
C[C@@H]1CO[C@@H](S(C)(=O)=O)C[C@@H]1OC(F)(F)F	4
C[C@@H]1CO[C@@H](S(C)(=O)=O)C[C@H]1OC(F)(F)F	6
C[C@@H]1CO[C@H](S(C)(=O)=O)C[C@@H]1OC(F)(F)F	11

### C7H10O5S (±1 kJ/mol)

isomer	relative enthalpy (kJ/mol)
C=C[C@@H](O/C=C/S(C)(=O)=O)C(=O)O	0
C=C[C@@H](O/C=C\S(C)(=O)=O)C(=O)O	0

### C12H19N3O4 (±3 kJ/mol)

isomer	relative enthalpy (kJ/mol)
CC[C@@](C)(COc1nccc(C(=O)O)c1NN)OC	0
CO[C@@]1(C)CC[C@@H]([C@@H](C)Oc2nc(C(C)=O)no2)N1	53
OCC[C@@H]1[C@@H]2CC[C@H]2C[C@@H](Oc2nnno2)C[C@@H]1O	208
N#CN1CO[C@@H](/C=N/O)[C@@H]2C[C@H](CCO)CCO[C@H]21	213
CCC[C@@](C)(/C(=N/O)NO)c1cnccc1C(O)O	214

### C11H19NO3 (±1 kJ/mol)

isomer	relative enthalpy (kJ/mol)
CC(=O)N[C@@H]1CCCC[C@@H](C=O)[C@@H]1CO	0
CC(=O)N[C@@H]1CCCC[C@@H](C=O)[C@H]1CO	3
CC(=O)N[C@@H]1CCCC[C@H](C=O)[C@@H]1CO	4
CC(=O)N[C@@H]1CCCC[C@H](C=O)[C@H]1CO	5

### C5H8ClNO2 (±1.7 kJ/mol)

isomer	relative enthalpy (kJ/mol)
NC(=O)[C@@H]1CO[C@@H](Cl)C1	0
CO[C@@](O)(CCl)CC#N	86
COCC[C@@](O)(Cl)C#N	129

### C11H10N2O4 (±3 kJ/mol)

isomer	relative enthalpy (kJ/mol)
N#Cc1ccc([C@@H](NCC(=O)O)C(=O)O)cc1	0
N#Cc1ccc(COC(=O)OCC(N)=O)cc1	13
N#CCC[C@@H](C(=O)O)c1ccc([N+](=O)[O-])cc1	275
CC(=O)OC[C@@H](C#N)c1ccc([N+](=O)[O-])cc1	314
C#CC[C@@H](Nc1ccc([N+](=O)[O-])cc1)C(=O)O	438

### C7H10O3S (±0.9 kJ/mol)

isomer	relative enthalpy (kJ/mol)
C=C(CO/C=C/SC)C(=O)O	0
C=C(CO/C=C\SC)C(=O)O	1

### C9H13N5O (±3 kJ/mol)

isomer	relative enthalpy (kJ/mol)
O=C(N[C@@H]1CCCNC1)c1cnncn1	0
CNCCOc1cc(C#N)nc(CN)n1	2